Electron affinities of radicals (calculated, gas phase, 298.15 K, from a machine-learned potential, ±0.019 eV)

radical: anion | electron affinity (eV)
CCCC(C)(C)[S]: CCCC(C)(C)[S-] | 2.159